Conformers, calculated (isolated molecules, atoms numbered as in the SMILES, hydrogens last, from a machine-learned potential, ±0.4 kJ/mol):

CNc1ccccc1Cc1cnc(OC)n1C(F)(F)F:

conformer  shape                                                                                               relative energy (kJ/mol)
1          C1-N2-C3-C4 -10°; C7-C8-C9-C10 105°; C8-C9-C10-C11 -6°; N12-C13-O14-C15 0°; C13-N16-C17-F18 -169°   0.00
2          C1-N2-C3-C4 -12°; C7-C8-C9-C10 106°; C8-C9-C10-C11 -10°; N12-C13-O14-C15 -1°; C13-N16-C17-F18 -20°  0.00
3          C1-N2-C3-C4 -13°; C7-C8-C9-C10 121°; C8-C9-C10-C11 119°; N12-C13-O14-C15 1°; C13-N16-C17-F18 29°    2.18
4          C1-N2-C3-C4 -13°; C7-C8-C9-C10 -12°; C8-C9-C10-C11 107°; N12-C13-O14-C15 -1°; C13-N16-C17-F18 53°   5.54
5          C1-N2-C3-C4 -17°; C7-C8-C9-C10 -103°; C8-C9-C10-C11 6°; N12-C13-O14-C15 -1°; C13-N16-C17-F18 163°   6.89

NCc1[nH]cnc1C#CCC(=O)NCO:

conformer  shape                                                                                                                                    relative energy (kJ/mol)
1          H16-N1-C2-C3 73°; N1-C2-C3-N4 37°; C9-C10-C11-O12 -178°; C10-C11-N13-C14 178°; C11-N13-C14-O15 -64°; hydrogen bond O15-H···O12 2.26 Å    0.00
2          H16-N1-C2-C3 171°; N1-C2-C3-N4 -38°; C9-C10-C11-O12 173°; C10-C11-N13-C14 177°; C11-N13-C14-O15 -64°; hydrogen bond O15-H···O12 2.28 Å   0.12
3          H16-N1-C2-C3 -59°; N1-C2-C3-N4 -82°; C9-C10-C11-O12 -179°; C10-C11-N13-C14 -177°; C11-N13-C14-O15 64°; hydrogen bond O15-H···O12 2.28 Å  10.67
4          H16-N1-C2-C3 -59°; N1-C2-C3-N4 79°; C9-C10-C11-O12 -175°; C10-C11-N13-C14 -177°; C11-N13-C14-O15 63°; hydrogen bond O15-H···O12 2.26 Å   10.74
5          H16-N1-C2-C3 72°; N1-C2-C3-N4 39°; C9-C10-C11-O12 40°; C10-C11-N13-C14 -173°; C11-N13-C14-O15 64°                                        16.55

O=C(Nc1ccccc1C#CC1CCNCC1)c1cccnc1:

conformer  shape                                                                             relative energy (kJ/mol)
1          O1-C2-N3-C4 3°; C2-N3-C4-C5 1°; O1-C2-C18-C19 24°; C11 on C12 equatorial          0.00
2          O1-C2-N3-C4 -156°; C2-N3-C4-C5 -131°; O1-C2-C18-C19 -147°; C11 on C12 equatorial  24.75
3          O1-C2-N3-C4 -165°; C2-N3-C4-C5 34°; O1-C2-C18-C19 36°; C11 on C12 equatorial      27.67
4          O1-C2-N3-C4 1°; C2-N3-C4-C5 8°; O1-C2-C18-C19 24°                                 28.59

CC[C@@H]1CC[C@H]1[SiH3]:

conformer  shape             relative energy (kJ/mol)
1          C1-C2-C3-C4 -68°  0.00
2          C1-C2-C3-C4 173°  0.12
3          C1-C2-C3-C4 56°   5.41